Calculated bonds broken and formed (gas phase, 298.15 K, bond dissociation enthalpies in kcal/mol, from a machine-learned potential, ±0.5 kcal/mol):

COC(=N)CC=O + hydrogen fluoride, F → COC(=N)CF + formaldehyde, C=O
Broken: C-C in COC(=N)CC=O 76.1, F-H in hydrogen fluoride, F 136.3
Formed: C-F in COC(=N)CF 105.3, C-H in formaldehyde, C=O 88.1
ΔH = 212.4 - 193.4 = 19.0 kcal/mol

Cc1c[nH]c(S)n1 + ammonia, N → Cc1c[nH]c(N)n1 + hydrogen sulfide, S
Broken: C-S in Cc1c[nH]c(S)n1 91.4, N-H in ammonia, N 107.2
Formed: C-N in Cc1c[nH]c(N)n1 109.7, S-H in hydrogen sulfide, S 90.9
ΔH = 198.6 - 200.6 = -2.0 kcal/mol

CC(CO)CS(C)(=O)=O + methane, C → CC(C)(CO)CS(C)(=O)=O + hydrogen, [H][H]
Broken: C-H in CC(CO)CS(C)(=O)=O 94.8, C-H in methane, C 104.7
Formed: C-C in CC(C)(CO)CS(C)(=O)=O 85.0, H-H in hydrogen, [H][H] 104.1
ΔH = 199.5 - 189.1 = 10.4 kcal/mol